## Tautomers (computed, isolated molecules, 298.15 K, machine-learned potential, ±0.02 eV)

tautomer A: tautomer B | ΔH (A to B) (eV) | ΔG (A to B) (eV)
CN(C)CN=C(O)OCO: CN(C)CNC(=O)OCO | -0.797 | -0.812